**Cube of single atoms of Ca and F, Ca9F10, computed**

Start (Å):
F 0.08 -0.05 -0.00
Ca 2.44 0.00 -0.03
F 5.00 -0.04 -0.06
Ca 5.24 2.12 0.04
F 5.21 4.74 -0.05
Ca 3.28 5.31 0.03
F 0.83 5.31 0.05
Ca 0.03 3.56 -0.04
F -0.06 0.00 3.93
Ca 3.47 -0.11 5.33
F 5.31 0.77 5.31
Ca 5.33 3.23 5.19
F 4.70 5.31 5.28
Ca 2.35 5.29 5.21
F 0.08 4.95 5.27
Ca -0.06 2.51 5.22
F 5.23 -0.09 2.69
Ca 5.40 5.32 2.67
F 0.04 5.24 2.64

Relaxed: Ca9F10
Energy released: 1553 kJ/mol, ±2%